# Enthalpies of homolysis of OCc1cccnc1C(F)(F)F (calculated, gas phase, 298.15 K, ±2 kJ/mol)

| bond | radicals formed | enthalpy of homolysis (kJ/mol) |
| --- | --- | --- |
| C-F | OCc1cccnc1[C](F)F + [F] | 499 |
| C-H | OCc1c[c]cnc1C(F)(F)F + [H] | 476 |
| C-H | OCc1[c]ccnc1C(F)(F)F + [H] | 473 |
| C-H | OCc1cc[c]nc1C(F)(F)F + [H] | 454 |
| O-H | [O]Cc1cccnc1C(F)(F)F + [H] | 440 |
| C-C | OCc1[c]nccc1 + F[C](F)F | 429 |
| C-C | [CH2]O + FC(F)(F)c1[c]cccn1 | 416 |
| C-H | O[CH]c1cccnc1C(F)(F)F + [H] | 345 |
| C-O | [OH] + [CH2]c1cccnc1C(F)(F)F | 343 |